Geometry (computed, isolated molecules, Å, at the energy minimum)

36
C13H19N3S
H 2.3164 -3.1991 -0.9182
S -1.2119 -2.1505 -0.3458
H -5.2961 4.5597 -1.1250
H 3.4565 0.2570 -0.6089
H 0.1058 0.5777 1.7723
H 2.4494 1.2519 1.5562
C -1.6767 0.4836 -0.2099
H 2.2592 0.2172 2.9604
C 2.2261 0.2274 1.8701
H 3.1369 -1.7137 1.6979
H -2.0881 1.4335 -2.0780
H 1.5105 -2.8162 0.5951
H 0.1797 -2.8805 -2.1506
C 0.7645 -0.1745 -0.1386
H 0.5386 -1.1189 1.7900
C -0.6346 -0.4619 -0.7099
H -0.0057 -4.0917 -0.8828
C -4.6778 3.7919 -0.6978
C 3.2843 -0.7079 1.2971
C -2.2808 1.3486 -1.0199
H -5.1050 3.6405 1.5063
N -3.2561 2.2644 -0.5879
C 0.1868 -3.0360 -1.0694
C 1.5152 -2.6011 -0.4739
H 4.2796 -0.3909 1.6116
C 0.8265 -0.1456 1.3880
H 3.9507 -1.4285 -0.6334
H -1.9459 0.4603 0.8375
N -3.6722 2.3607 0.6685
C 3.2086 -0.7377 -0.2265
H -0.5745 -0.3761 -1.7991
C -4.5823 3.3307 0.6201
H 1.0174 0.8344 -0.4905
H 1.8031 -0.9857 -1.8210
C 1.8176 -1.1244 -0.7330
N -3.8258 3.1013 -1.4507
SMILES: C(=C\n1nccn1)/[C@@H]1SCC[C@@H]2CCCC[C@@H]21